Calculated conformers (isolated molecules, atoms numbered as in the SMILES, hydrogens last, ±0.4 kJ/mol)

**CONC(=S)NCc1ccccc1**

conformer	shape	energy above the lowest (kJ/mol)
1	C1-O2-N3-C4 -125°; O2-N3-C4-S5 -163°; N3-C4-N6-C7 172°; C4-N6-C7-C8 -104°; N6-C7-C8-C9 59°	0.00
2	C1-O2-N3-C4 -125°; O2-N3-C4-S5 -161°; N3-C4-N6-C7 178°; C4-N6-C7-C8 106°; N6-C7-C8-C9 121°	0.37
3	C1-O2-N3-C4 123°; O2-N3-C4-S5 161°; N3-C4-N6-C7 -178°; C4-N6-C7-C8 171°; N6-C7-C8-C9 -84°	1.46
4	C1-O2-N3-C4 -122°; O2-N3-C4-S5 -162°; N3-C4-N6-C7 176°; C4-N6-C7-C8 -153°; N6-C7-C8-C9 -117°	1.61

**CONC(=S)NF**

conformer	shape	energy above the lowest (kJ/mol)
1	C1-O2-N3-C4 94°; O2-N3-C4-S5 -15°; N3-C4-N6-F7 23°	0.00
2	C1-O2-N3-C4 125°; O2-N3-C4-S5 150°; N3-C4-N6-F7 -39°	5.88
3	C1-O2-N3-C4 119°; O2-N3-C4-S5 158°; N3-C4-N6-F7 170°	8.19
4	C1-O2-N3-C4 76°; O2-N3-C4-S5 -163°; N3-C4-N6-F7 43°	12.02
5	C1-O2-N3-C4 -99°; O2-N3-C4-S5 15°; N3-C4-N6-F7 -171°	27.72

**CONC(=S)NN**

conformer	shape	energy above the lowest (kJ/mol)
1	C1-O2-N3-C4 124°; O2-N3-C4-S5 161°; N3-C4-N6-N7 179°; C4-N6-N7-H13 70°	0.00
2	C1-O2-N3-C4 -79°; O2-N3-C4-S5 159°; N3-C4-N6-N7 -172°; C4-N6-N7-H13 46°	5.99
3	C1-O2-N3-C4 101°; O2-N3-C4-S5 -19°; N3-C4-N6-N7 167°; C4-N6-N7-H13 82°	23.92
4	C1-O2-N3-C4 145°; O2-N3-C4-S5 139°; N3-C4-N6-N7 -19°; C4-N6-N7-H13 71°; hydrogen bond N7-H···O2 2.28 Å	24.59

**CONC(=S)NOC(C)=O**

conformer	shape	energy above the lowest (kJ/mol)
1	C1-O2-N3-C4 118°; O2-N3-C4-S5 160°; N3-C4-N6-O7 174°; C4-N6-O7-C8 -80°; N6-O7-C8-C9 171°	0.00
2	C1-O2-N3-C4 -117°; O2-N3-C4-S5 -170°; N3-C4-N6-O7 156°; C4-N6-O7-C8 -77°; N6-O7-C8-C9 171°	3.79
3	C1-O2-N3-C4 -117°; O2-N3-C4-S5 -161°; N3-C4-N6-O7 -170°; C4-N6-O7-C8 -94°; N6-O7-C8-C9 172°	6.11
4	C1-O2-N3-C4 -96°; O2-N3-C4-S5 17°; N3-C4-N6-O7 31°; C4-N6-O7-C8 127°; N6-O7-C8-C9 178°; hydrogen bond N6-H···O10 2.03 Å	8.46
5	C1-O2-N3-C4 97°; O2-N3-C4-S5 -19°; N3-C4-N6-O7 18°; C4-N6-O7-C8 112°; N6-O7-C8-C9 -178°	8.63

**CONC(=S)NSC**

conformer	shape	energy above the lowest (kJ/mol)
1	C1-O2-N3-C4 -124°; O2-N3-C4-S5 -162°; N3-C4-N6-S7 174°; C4-N6-S7-C8 77°	0.00
2	C1-O2-N3-C4 100°; O2-N3-C4-S5 -21°; N3-C4-N6-S7 -1°; C4-N6-S7-C8 83°	5.49
3	C1-O2-N3-C4 -98°; O2-N3-C4-S5 21°; N3-C4-N6-S7 21°; C4-N6-S7-C8 80°	7.36
4	C1-O2-N3-C4 -138°; O2-N3-C4-S5 -145°; N3-C4-N6-S7 25°; C4-N6-S7-C8 -108°	10.14
5	C1-O2-N3-C4 140°; O2-N3-C4-S5 143°; N3-C4-N6-S7 -30°; C4-N6-S7-C8 -71°	13.79

**CONC(=S)N[SiH3]**

conformer	shape	energy above the lowest (kJ/mol)
1	C1-O2-N3-C4 -125°; O2-N3-C4-S5 -162°; N3-C4-N6-Si7 177°	0.00
2	C1-O2-N3-C4 80°; O2-N3-C4-S5 -161°; N3-C4-N6-Si7 176°	4.44
3	C1-O2-N3-C4 139°; O2-N3-C4-S5 160°; N3-C4-N6-Si7 8°	10.75
4	C1-O2-N3-C4 101°; O2-N3-C4-S5 -19°; N3-C4-N6-Si7 176°	21.21